Computed geometry and vibrations (gas phase, Å, at the energy minimum):

CO[C@@]1(N(N)C#Cn2cccc2)CC[C@H](OC(F)(F)F)O[C@H]1Br, C13H15BrF3N3O3:

Harmonic vibrations (cm^-1): 13, 24, 33, 35, 45, 61, 62, 82, 93, 111, 122, 158, 169, 185, 212, 243, 246, 279, 291, 302, 309, 336, 361, 388, 410, 446, 454, 466, 476, 487, 526, 538, 577, 584, 608, 615, 633, 648, 682, 694, 708, 736, 740, 754, 857, 860, 878, 892, 893, 907, 934, 962, 972, 1004, 1028, 1060, 1090, 1091, 1098, 1118, 1129, 1150, 1161, 1177, 1184, 1196, 1212, 1226, 1234, 1248, 1282, 1282, 1289, 1312, 1319, 1330, 1344, 1360, 1375, 1392, 1411, 1418, 1453, 1457, 1482, 1486, 1498, 1500, 1514, 1541, 1578, 1682, 2328, 3024, 3059, 3069, 3077, 3094, 3121, 3132, 3151, 3204, 3252, 3263, 3280, 3286, 3469, 3558
Zero-point energy: 7.760 eV
Entropy at 298.15 K (vibrations below 60 cm^-1 counted as 60): 666.5 J/(mol K)
Rotational constants (GHz): 0.310, 0.112, 0.090

38
C13H15BrF3N3O3
C 1.206 1.099 2.935
O 0.787 -0.103 2.313
C -0.245 0.011 1.374
N 0.036 0.972 0.304
N -0.294 2.335 0.545
C 1.058 0.720 -0.527
C 1.963 0.523 -1.303
N 2.981 0.293 -2.156
C 4.327 0.339 -1.831
C 5.041 0.052 -2.958
C 4.108 -0.180 -4.014
C 2.854 -0.027 -3.498
C -0.395 -1.374 0.762
C -1.592 -1.429 -0.176
C -2.825 -0.944 0.541
O -3.861 -0.802 -0.407
C -5.111 -1.027 0.043
F -5.438 -0.260 1.078
F -5.279 -2.296 0.432
F -5.945 -0.784 -0.949
O -2.636 0.346 1.098
C -1.592 0.447 1.997
Br -1.937 -0.592 3.640
H 1.715 1.753 2.224
H 1.910 0.807 3.708
H 0.377 1.638 3.395
H 0.561 2.879 0.569
H -0.846 2.655 -0.241
H 4.627 0.569 -0.825
H 6.114 0.010 -3.025
H 4.339 -0.429 -5.034
H 1.877 -0.110 -3.939
H -0.508 -2.076 1.587
H 0.526 -1.622 0.239
H -1.434 -0.791 -1.045
H -1.765 -2.446 -0.525
H -3.131 -1.628 1.337
H -1.574 1.473 2.330

CO[C@@]1(N(c2nnno2)[C@H](C)Cl)CCO[C@@H]1C(=O)O, C9H13ClN4O5:

Harmonic vibrations (cm^-1): 34, 41, 48, 67, 91, 110, 131, 133, 151, 164, 178, 201, 244, 251, 263, 286, 302, 305, 326, 366, 385, 416, 426, 501, 550, 594, 613, 646, 663, 671, 688, 713, 755, 774, 798, 856, 896, 916, 941, 958, 986, 1010, 1026, 1030, 1052, 1080, 1102, 1114, 1145, 1167, 1170, 1179, 1188, 1208, 1212, 1228, 1248, 1266, 1288, 1323, 1343, 1362, 1371, 1397, 1405, 1426, 1439, 1463, 1476, 1493, 1496, 1499, 1507, 1517, 1532, 1596, 1810, 3041, 3052, 3074, 3101, 3113, 3121, 3125, 3152, 3161, 3170, 3191, 3193, 3765
Zero-point energy: 6.625 eV
Entropy at 298.15 K (vibrations below 60 cm^-1 counted as 60): 574.3 J/(mol K)
Rotational constants (GHz): 0.471, 0.313, 0.298

32
C9H13ClN4O5
C -2.112 -0.414 1.746
O -1.750 -0.714 0.402
C -0.383 -0.654 0.102
N 0.084 0.744 0.004
C 0.754 1.334 1.032
N 1.087 0.824 2.193
N 1.763 1.836 2.814
N 1.835 2.872 2.128
O 1.162 2.586 0.887
C -0.686 1.594 -0.899
C 0.109 2.558 -1.755
Cl -1.944 2.527 0.009
C 0.464 -1.578 0.975
C 0.062 -2.939 0.439
O -0.198 -2.756 -0.959
C -0.288 -1.389 -1.262
C 0.897 -0.939 -2.102
O 0.795 -0.226 -3.067
O 2.068 -1.414 -1.656
H -1.864 -1.241 2.413
H -1.631 0.496 2.098
H -3.187 -0.268 1.737
H -1.254 0.919 -1.527
H 0.524 3.368 -1.169
H -0.563 2.975 -2.501
H 0.902 2.018 -2.266
H 1.517 -1.384 0.796
H 0.271 -1.458 2.034
H -0.848 -3.306 0.916
H 0.850 -3.680 0.545
H -1.185 -1.207 -1.851
H 2.747 -1.084 -2.258